## Bond dissociation enthalpy by substituent (calculated, isolated molecules, 298.15 K, machine-learned potential, ±0.5 kcal/mol)

{"substituent": "H", "molecule": "C1=CC1c1ccccc1", "product": "[C]1=CC1c1ccccc1 + [H]", "bond_dissociation_enthalpy_kcal_per_mol": 103.4}
{"substituent": "benzyl", "molecule": "C1=C(Cc2ccccc2)C1c1ccccc1", "product": "[C]1=C(Cc2ccccc2)C1c1ccccc1 + [H]", "bond_dissociation_enthalpy_kcal_per_mol": 104.9}
{"substituent": "trifluoromethyl", "molecule": "FC(F)(F)C1=CC1c1ccccc1", "product": "FC(F)(F)C1=[C]C1c1ccccc1 + [H]", "bond_dissociation_enthalpy_kcal_per_mol": 106.3}
{"substituent": "4-chlorophenyl", "molecule": "Clc1ccc(C2=CC2c2ccccc2)cc1", "product": "Clc1ccc(C2=[C]C2c2ccccc2)cc1 + [H]", "bond_dissociation_enthalpy_kcal_per_mol": 106.4}
{"substituent": "4-cyanophenyl", "molecule": "N#Cc1ccc(C2=CC2c2ccccc2)cc1", "product": "N#Cc1ccc(C2=[C]C2c2ccccc2)cc1 + [H]", "bond_dissociation_enthalpy_kcal_per_mol": 106.5}
{"substituent": "hydroxymethyl", "molecule": "OCC1=CC1c1ccccc1", "product": "OCC1=[C]C1c1ccccc1 + [H]", "bond_dissociation_enthalpy_kcal_per_mol": 106.9}
{"substituent": "cyano", "molecule": "N#CC1=CC1c1ccccc1", "product": "N#CC1=[C]C1c1ccccc1 + [H]", "bond_dissociation_enthalpy_kcal_per_mol": 107.2}
{"substituent": "methylsulfonyl", "molecule": "CS(=O)(=O)C1=CC1c1ccccc1", "product": "CS(=O)(=O)C1=[C]C1c1ccccc1 + [H]", "bond_dissociation_enthalpy_kcal_per_mol": 108.0}
{"substituent": "hydroxy", "molecule": "OC1=CC1c1ccccc1", "product": "OC1=[C]C1c1ccccc1 + [H]", "bond_dissociation_enthalpy_kcal_per_mol": 109.4}

{"substituent": "2-furyl", "molecule": "CC=C=CCc1ccco1", "product": "[CH]=C=CC + [CH2]c1ccco1", "bond_dissociation_enthalpy_kcal_per_mol": 63.2}
{"substituent": "ethynyl", "molecule": "C#CCC=C=CC", "product": "C#C[CH2] + [CH]=C=CC", "bond_dissociation_enthalpy_kcal_per_mol": 66.9}
{"substituent": "cyano", "molecule": "CC=C=CCC#N", "product": "[CH]=C=CC + [CH2]C#N", "bond_dissociation_enthalpy_kcal_per_mol": 71.2}
{"substituent": "methoxy", "molecule": "CC=C=CCOC", "product": "[CH]=C=CC + [CH2]OC", "bond_dissociation_enthalpy_kcal_per_mol": 75.4}
{"substituent": "hydroxy", "molecule": "CC=C=CCO", "product": "[CH]=C=CC + [CH2]O", "bond_dissociation_enthalpy_kcal_per_mol": 75.9}
{"substituent": "chloro", "molecule": "CC=C=CCCl", "product": "[CH]=C=CC + [CH2]Cl", "bond_dissociation_enthalpy_kcal_per_mol": 77.2}
{"substituent": "methyl", "molecule": "CC=C=CCC", "product": "[CH]=C=CC + [CH2]C", "bond_dissociation_enthalpy_kcal_per_mol": 78.5}
{"substituent": "H", "molecule": "CC=C=CC", "product": "[CH3] + [CH]=C=CC", "bond_dissociation_enthalpy_kcal_per_mol": 79.2}
{"substituent": "propargyl", "molecule": "C#CCCC=C=CC", "product": "C#CC[CH2] + [CH]=C=CC", "bond_dissociation_enthalpy_kcal_per_mol": 79.6}

{"substituent": "dimethylamino", "molecule": "CN(C)CC(N)CC(N)=O", "product": "CN(C)C[CH]CC(N)=O + [NH2]", "bond_dissociation_enthalpy_kcal_per_mol": 85.0}
{"substituent": "methylsulfonyl", "molecule": "CS(=O)(=O)CC(N)CC(N)=O", "product": "CS(=O)(=O)C[CH]CC(N)=O + [NH2]", "bond_dissociation_enthalpy_kcal_per_mol": 85.1}
{"substituent": "aminomethyl", "molecule": "NCCC(N)CC(N)=O", "product": "NCC[CH]CC(N)=O + [NH2]", "bond_dissociation_enthalpy_kcal_per_mol": 85.3}
{"substituent": "acetoxy", "molecule": "CC(=O)OCC(N)CC(N)=O", "product": "CC(=O)OC[CH]CC(N)=O + [NH2]", "bond_dissociation_enthalpy_kcal_per_mol": 86.2}
{"substituent": "hydroxymethyl", "molecule": "NC(=O)CC(N)CCO", "product": "NC(=O)C[CH]CCO + [NH2]", "bond_dissociation_enthalpy_kcal_per_mol": 86.8}
{"substituent": "carbamoyl", "molecule": "NC(=O)CC(N)CC(N)=O", "product": "NC(=O)C[CH]CC(N)=O + [NH2]", "bond_dissociation_enthalpy_kcal_per_mol": 87.0}
{"substituent": "benzyl", "molecule": "NC(=O)CC(N)CCc1ccccc1", "product": "NC(=O)C[CH]CCc1ccccc1 + [NH2]", "bond_dissociation_enthalpy_kcal_per_mol": 87.4}
{"substituent": "formyl", "molecule": "NC(=O)CC(N)CC=O", "product": "NC(=O)C[CH]CC=O + [NH2]", "bond_dissociation_enthalpy_kcal_per_mol": 87.5}
{"substituent": "amino", "molecule": "NCC(N)CC(N)=O", "product": "NC[CH]CC(N)=O + [NH2]", "bond_dissociation_enthalpy_kcal_per_mol": 87.5}
{"substituent": "mercapto", "molecule": "NC(=O)CC(N)CS", "product": "NC(=O)C[CH]CS + [NH2]", "bond_dissociation_enthalpy_kcal_per_mol": 87.7}
{"substituent": "fluoro", "molecule": "NC(=O)CC(N)CF", "product": "NC(=O)C[CH]CF + [NH2]", "bond_dissociation_enthalpy_kcal_per_mol": 87.8}
{"substituent": "methoxycarbonyl", "molecule": "COC(=O)CC(N)CC(N)=O", "product": "COC(=O)C[CH]CC(N)=O + [NH2]", "bond_dissociation_enthalpy_kcal_per_mol": 87.9}
{"substituent": "carboxy", "molecule": "NC(=O)CC(N)CC(=O)O", "product": "NC(=O)C[CH]CC(=O)O + [NH2]", "bond_dissociation_enthalpy_kcal_per_mol": 88.0}
{"substituent": "H", "molecule": "CC(N)CC(N)=O", "product": "C[CH]CC(N)=O + [NH2]", "bond_dissociation_enthalpy_kcal_per_mol": 88.0}
{"substituent": "phenyl", "molecule": "NC(=O)CC(N)Cc1ccccc1", "product": "NC(=O)C[CH]Cc1ccccc1 + [NH2]", "bond_dissociation_enthalpy_kcal_per_mol": 88.2}
{"substituent": "ethyl", "molecule": "CCCC(N)CC(N)=O", "product": "CCC[CH]CC(N)=O + [NH2]", "bond_dissociation_enthalpy_kcal_per_mol": 88.7}
{"substituent": "cyano", "molecule": "N#CCC(N)CC(N)=O", "product": "N#CC[CH]CC(N)=O + [NH2]", "bond_dissociation_enthalpy_kcal_per_mol": 89.0}
{"substituent": "cyclopropyl", "molecule": "NC(=O)CC(N)CC1CC1", "product": "NC(=O)C[CH]CC1CC1 + [NH2]", "bond_dissociation_enthalpy_kcal_per_mol": 89.1}
{"substituent": "ethynyl", "molecule": "C#CCC(N)CC(N)=O", "product": "C#CC[CH]CC(N)=O + [NH2]", "bond_dissociation_enthalpy_kcal_per_mol": 89.4}
{"substituent": "vinyl", "molecule": "C=CCC(N)CC(N)=O", "product": "C=CC[CH]CC(N)=O + [NH2]", "bond_dissociation_enthalpy_kcal_per_mol": 89.5}